Conformers of Cc1ccnc(C(C)(C)C)c1 (computed, gas phase, atoms numbered as in the SMILES, hydrogens last, machine-learned potential, ±0.4 kJ/mol)

conformer	shape	ΔE (kJ/mol)
1	N5-C6-C7-C8 -60°	0.0
2	N5-C6-C7-C8 -121°	3.7